Calculated bond strengths of CC(=O)NC1COC(=O)C1C#N (gas phase, 298.15 K, ±0.5 kcal/mol):

| bond | radicals formed | bond dissociation enthalpy (kcal/mol) |
| --- | --- | --- |
| C-C | [CH3] + N#CC1C(=O)OCC1N[C]=O | 90.9 |
| C-N | C[C]=O + N#CC1C(=O)OCC1[NH] | 97.4 |
| C-N | CC([NH])=O + N#CC1[CH]COC1=O | 96.6 |
| C-C | CC(=O)NC1[CH]C(=O)OC1 + [C]#N | 112.2 |
| C-H | [CH2]C(=O)NC1COC(=O)C1C#N + [H] | 98.4 |
| N-H | CC(=O)[N]C1COC(=O)C1C#N + [H] | 108.5 |
| C-H | CC(=O)N[C]1COC(=O)C1C#N + [H] | 94.3 |
| C-H | CC(=O)NC1[CH]OC(=O)C1C#N + [H] | 98.4 |
| C-H | CC(=O)NC1COC(=O)[C]1C#N + [H] | 90.2 |